Calculated reaction enthalpies from bond strengths (gas phase, 298.15 K, bond dissociation enthalpies in kJ/mol, machine-learned potential, ±2 kJ/mol)

CC(C)n1ccnn1 + Br -> CC(CBr)n1ccnn1 + [H][H]
Broken: C-H in CC(C)n1ccnn1 428.4, Br-H in Br 364.7
Formed: C-Br in CC(CBr)n1ccnn1 297.1, H-H in [H][H] 435.4
ΔH = 793.1 - 732.5 = 60.6 kJ/mol